Geometry of O=C(O)C=C=CCB(O)O, C5H7BO4 (calculated, gas phase, Å, at the energy minimum)

17
O=C(O)C=C=CCB(O)O
O 1.0008 -1.0379 1.2680
C -0.9843 1.0319 0.4190
H -0.0831 -2.7669 -1.6071
B 1.0230 0.2117 1.7978
C -0.9691 0.2425 -2.0754
O -0.6511 -1.6390 -3.4892
H -1.1854 0.8716 -2.9264
C -0.6340 -1.1578 -2.3876
C -1.0010 0.6801 -0.8372
H 0.4624 -1.1392 0.4750
H 0.9503 1.9343 0.4715
C 0.2557 1.4470 1.1601
H 0.0152 2.1758 1.9324
H -1.9098 0.9414 0.9774
H 2.2276 -0.3554 3.1967
O 1.7669 0.4381 2.9148
O -0.2842 -1.8781 -1.2897

Rotational constants (GHz): 2.790, 0.674, 0.564